Vibrations of CC(=O)N1CC[C@@H]2C[C@@H]([N+](=O)[O-])[C@H](C(=O)OCCO)CC[C@@]21C, C15H24N2O6, calculated (gas phase, harmonic)

Frequencies (harmonic, cm-1): 19, 39, 41, 56, 65, 90, 100, 102, 128, 144, 157, 171, 180, 191, 211, 224, 232, 246, 270, 272, 295, 308, 312, 343, 358, 379, 415, 426, 443, 467, 487, 505, 523, 554, 567, 596, 610, 646, 653, 659, 728, 765, 788, 798, 850, 863, 873, 896, 907, 916, 936, 955, 968, 995, 1002, 1023, 1040, 1048, 1057, 1062, 1072, 1090, 1114, 1116, 1129, 1130, 1139, 1167, 1175, 1183, 1216, 1232, 1242, 1244, 1256, 1278, 1282, 1291, 1303, 1321, 1325, 1326, 1342, 1366, 1375, 1378, 1386, 1389, 1396, 1397, 1403, 1410, 1411, 1418, 1425, 1434, 1442, 1481, 1487, 1491, 1494, 1496, 1500, 1503, 1503, 1512, 1515, 1529, 1611, 1722, 1801, 3001, 3023, 3024, 3030, 3034, 3042, 3044, 3048, 3067, 3068, 3071, 3086, 3101, 3104, 3104, 3114, 3118, 3122, 3124, 3133, 3148, 3151, 3172, 3790
Zero-point energy: 1046 kJ/mol
Entropy at 298.15 K (vibrations below 60 cm^-1 counted as 60): 655.6 J/(mol K)
Rotational constants (GHz): 0.511, 0.144, 0.136